Calculated proton affinities (gas phase, 298.15 K, ±1.8 kJ/mol)

N#CCC=CBr:

{"ion_formed": "[NH+]#CCC=CBr", "atom": "N", "proton_affinity_kj_per_mol": 793}

NC(=O)C=CBr:

{"ion_formed": "NC(=[OH+])C=CBr", "atom": "O", "proton_affinity_kj_per_mol": 873}

OB(O)C=CBr:

{"ion_formed": "OB([OH2+])C=CBr", "atom": "O", "proton_affinity_kj_per_mol": 770}

OCCC=CBr:

{"ion_formed": "[OH2+]CCC=CBr", "atom": "O", "proton_affinity_kj_per_mol": 809}

CC(=O)OC=CC#N:

{"ion_formed": "CC(=O)OC=CC#[NH+]", "atom": "N", "proton_affinity_kj_per_mol": 815}
{"ion_formed": "CC(=[OH+])OC=CC#N", "atom": "O", "proton_affinity_kj_per_mol": 769}

CC(C)(C)C=CC#N:

{"ion_formed": "CC(C)(C)C=CC#[NH+]", "atom": "N", "proton_affinity_kj_per_mol": 820}

COCC=CC#N:

{"ion_formed": "COCC=CC#[NH+]", "atom": "N", "proton_affinity_kj_per_mol": 828}
{"ion_formed": "C[OH+]CC=CC#N", "atom": "O", "proton_affinity_kj_per_mol": 793}